Enthalpies of isomers (computed, gas phase, 298.15 K, from a machine-learned potential, ±1.2 kJ/mol)

**C13H28BNO3Si**

| isomer | ΔH relative to the lowest isomer listed (kJ/mol) |
| --- | --- |
| C[Si](C)(C)[C@@H]1CC[C@@H](N(O)B(O)O)[C@@H]2CCCC[C@H]21 | 0.0 |
| C[Si](C)(C)[C@@H]1CC[C@@H](N(O)B(O)O)[C@@H]2CCCC[C@@H]21 | 6.6 |
| C[Si](C)(C)[C@@H]1CC[C@H](N(O)B(O)O)[C@@H]2CCCC[C@H]21 | 14.7 |
| C[Si](C)(C)[C@@H]1CC[C@@H](N(O)B(O)O)[C@H]2CCCC[C@@H]21 | 41.3 |

**C5H7FO**

| isomer | ΔH relative to the lowest isomer listed (kJ/mol) |
| --- | --- |
| C=C(F)/C=C/OC | 0.0 |
| C=C(F)/C=C\OC | 12.1 |

**C16H16FNO4S**

| isomer | ΔH relative to the lowest isomer listed (kJ/mol) |
| --- | --- |
| C#Cc1cccc(C=O)c1S[C@@H]1CC[C@H]([N+](=O)[O-])C[C@H](F)OC1 | 0.0 |
| C#Cc1cccc(C=O)c1S[C@@H]1CC[C@@H]([N+](=O)[O-])C[C@@H](F)OC1 | 1.4 |
| C#Cc1cccc(C=O)c1S[C@@H]1CC[C@@H]([N+](=O)[O-])C[C@H](F)OC1 | 3.0 |
| C#Cc1cccc(C=O)c1S[C@@H]1CC[C@H]([N+](=O)[O-])C[C@@H](F)OC1 | 6.5 |